Vibrations, computed (isolated molecules, harmonic)

**CCN(OC)C(=O)O, C4H9NO3**

Harmonic vibrations (cm^-1): 84, 90, 105, 136, 201, 220, 310, 350, 401, 492, 552, 569, 602, 760, 785, 795, 961, 1007, 1082, 1115, 1170, 1184, 1212, 1227, 1258, 1349, 1392, 1417, 1466, 1470, 1487, 1493, 1502, 1514, 1516, 1790, 3036, 3050, 3077, 3116, 3129, 3130, 3149, 3152, 3804
Zero-point energy: 88.2 kcal/mol
Entropy at 298.15 K (vibrations below 60 cm^-1 counted as 60): 390.7 J/(mol K)
Rotational constants (GHz): 2.247, 2.151, 1.271

**CN(Br)C(=O)O, C2H4BrNO2**

Harmonic vibrations (cm^-1): 87, 136, 186, 219, 324, 416, 539, 541, 687, 771, 956, 1125, 1150, 1200, 1269, 1436, 1466, 1497, 1522, 1781, 3046, 3133, 3174, 3810
Zero-point energy: 43.6 kcal/mol
Entropy at 298.15 K (vibrations below 60 cm^-1 counted as 60): 351.8 J/(mol K)
Rotational constants (GHz): 4.366, 1.647, 1.211